Calculated conformers (gas phase, atoms numbered as in the SMILES, hydrogens last, machine-learned potential, ±0.4 kJ/mol)

**CN(C)[C@H](CC=O)C[N+](=O)[O-]**

| conformer | shape | energy above the lowest (kJ/mol) |
| --- | --- | --- |
| 1 | C1-N2-C4-C5 -77°; N2-C4-C5-C6 164°; C4-C5-C6-O7 2°; N2-C4-C8-N9 -52°; C4-C8-N9-O10 122° | 0.0 |
| 2 | C1-N2-C4-C5 63°; N2-C4-C5-C6 161°; C4-C5-C6-O7 -2°; N2-C4-C8-N9 68°; C4-C8-N9-O10 66° | 0.8 |
| 3 | C1-N2-C4-C5 -159°; N2-C4-C5-C6 46°; C4-C5-C6-O7 -133°; N2-C4-C8-N9 -65°; C4-C8-N9-O10 117° | 1.3 |
| 4 | C1-N2-C4-C5 74°; N2-C4-C5-C6 162°; C4-C5-C6-O7 2°; N2-C4-C8-N9 -60°; C4-C8-N9-O10 -62° | 2.6 |
| 5 | C1-N2-C4-C5 -177°; N2-C4-C5-C6 93°; C4-C5-C6-O7 13°; N2-C4-C8-N9 54°; C4-C8-N9-O10 70° | 5.9 |

**CN(C)C[C@H](Br)CC=O**

| conformer | shape | energy above the lowest (kJ/mol) |
| --- | --- | --- |
| 1 | C1-N2-C4-C5 -138°; N2-C4-C5-Br6 -174°; C4-C5-C7-C8 -62°; C5-C7-C8-O9 131° | 0.0 |
| 2 | C1-N2-C4-C5 71°; N2-C4-C5-Br6 -180°; C4-C5-C7-C8 -162°; C5-C7-C8-O9 16° | 0.5 |
| 3 | C1-N2-C4-C5 -163°; N2-C4-C5-Br6 -177°; C4-C5-C7-C8 -176°; C5-C7-C8-O9 -145° | 4.0 |
| 4 | C1-N2-C4-C5 -111°; N2-C4-C5-Br6 71°; C4-C5-C7-C8 59°; C5-C7-C8-O9 -135° | 5.7 |
| 5 | C1-N2-C4-C5 74°; N2-C4-C5-Br6 174°; C4-C5-C7-C8 55°; C5-C7-C8-O9 -3° | 6.0 |

**CN(C)C[C@H](CC=O)B(O)O**

| conformer | shape | energy above the lowest (kJ/mol) |
| --- | --- | --- |
| 1 | C1-N2-C4-C5 73°; N2-C4-C5-C6 -178°; C4-C5-C6-C7 74°; C5-C6-C7-O8 5°; C4-C5-B9-O10 152°; hydrogen bond O11-H···N2 1.84 Å | 0.0 |
| 2 | C1-N2-C4-C5 -77°; N2-C4-C5-C6 -52°; C4-C5-C6-C7 76°; C5-C6-C7-O8 48°; C4-C5-B9-O10 -35° | 25.7 |
| 3 | C1-N2-C4-C5 -162°; N2-C4-C5-C6 173°; C4-C5-C6-C7 64°; C5-C6-C7-O8 -127°; C4-C5-B9-O10 -118° | 32.2 |
| 4 | C1-N2-C4-C5 -172°; N2-C4-C5-C6 169°; C4-C5-C6-C7 -175°; C5-C6-C7-O8 9°; C4-C5-B9-O10 -103° | 32.2 |
| 5 | C1-N2-C4-C5 -133°; N2-C4-C5-C6 59°; C4-C5-C6-C7 -61°; C5-C6-C7-O8 135°; C4-C5-B9-O10 -47° | 44.7 |

**CN(C)C[C@H](CC=O)C(=O)O**

| conformer | shape | energy above the lowest (kJ/mol) |
| --- | --- | --- |
| 1 | C1-N2-C4-C5 71°; N2-C4-C5-C6 43°; C4-C5-C6-C7 64°; C5-C6-C7-O8 11°; C4-C5-C9-O10 131° | 0.0 |
| 2 | C1-N2-C4-C5 -71°; N2-C4-C5-C6 -50°; C4-C5-C6-C7 -68°; C5-C6-C7-O8 -7°; C4-C5-C9-O10 -19° | 0.3 |
| 3 | C1-N2-C4-C5 -71°; N2-C4-C5-C6 -47°; C4-C5-C6-C7 -64°; C5-C6-C7-O8 -4°; C4-C5-C9-O10 157° | 0.5 |
| 4 | C1-N2-C4-C5 -83°; N2-C4-C5-C6 -62°; C4-C5-C6-C7 66°; C5-C6-C7-O8 -142°; C4-C5-C9-O10 18° | 2.9 |
| 5 | C1-N2-C4-C5 -165°; N2-C4-C5-C6 37°; C4-C5-C6-C7 59°; C5-C6-C7-O8 18°; C4-C5-C9-O10 -19° | 3.8 |

**COC(=O)[C@H](CC=O)CCO**

| conformer | shape | energy above the lowest (kJ/mol) |
| --- | --- | --- |
| 1 | C1-O2-C3-O4 -7°; O2-C3-C5-C6 -45°; C3-C5-C6-C7 -50°; C5-C6-C7-O8 19°; C3-C5-C9-C10 73° | 0.0 |
| 2 | C1-O2-C3-O4 -2°; O2-C3-C5-C6 -152°; C3-C5-C6-C7 61°; C5-C6-C7-O8 2°; C3-C5-C9-C10 -179° | 0.5 |
| 3 | C1-O2-C3-O4 -2°; O2-C3-C5-C6 -156°; C3-C5-C6-C7 65°; C5-C6-C7-O8 3°; C3-C5-C9-C10 65° | 4.6 |
| 4 | C1-O2-C3-O4 -1°; O2-C3-C5-C6 -39°; C3-C5-C6-C7 -53°; C5-C6-C7-O8 -133°; C3-C5-C9-C10 78°; hydrogen bond O11-H···O4 2.18 Å | 5.7 |
| 5 | C1-O2-C3-O4 -3°; O2-C3-C5-C6 -38°; C3-C5-C6-C7 -56°; C5-C6-C7-O8 8°; C3-C5-C9-C10 -72° | 8.6 |

**COC(=O)[C@H](CC=O)Cc1ccc([N+](=O)[O-])cc1**

| conformer | shape | energy above the lowest (kJ/mol) |
| --- | --- | --- |
| 1 | C1-O2-C3-O4 -2°; O2-C3-C5-C6 -153°; C3-C5-C6-C7 65°; C5-C6-C7-O8 2°; C3-C5-C9-C10 -174° | 0.0 |
| 2 | C1-O2-C3-O4 0°; O2-C3-C5-C6 -180°; C3-C5-C6-C7 166°; C5-C6-C7-O8 -3°; C3-C5-C9-C10 67° | 1.6 |
| 3 | C1-O2-C3-O4 1°; O2-C3-C5-C6 -46°; C3-C5-C6-C7 169°; C5-C6-C7-O8 -7°; C3-C5-C9-C10 83° | 2.1 |
| 4 | C1-O2-C3-O4 -2°; O2-C3-C5-C6 -34°; C3-C5-C6-C7 -58°; C5-C6-C7-O8 3°; C3-C5-C9-C10 -178° | 2.6 |
| 5 | C1-O2-C3-O4 -1°; O2-C3-C5-C6 75°; C3-C5-C6-C7 163°; C5-C6-C7-O8 -4°; C3-C5-C9-C10 -61° | 4.9 |